**Computed bonds broken and formed (gas phase, 298.15 K, bond dissociation enthalpies in kJ/mol, ±2 kJ/mol)**

O=C(O)c1ccnc([N+](=O)[O-])n1 + chlorine, ClCl → O=C(O)c1cc(Cl)nc([N+](=O)[O-])n1 + hydrogen chloride, Cl: ΔH -119.2 kJ/mol
  broken: C-H in O=C(O)c1ccnc([N+](=O)[O-])n1 458.6, Cl-Cl in chlorine, ClCl 242.0
  formed: C-Cl in O=C(O)c1cc(Cl)nc([N+](=O)[O-])n1 388.7, H-Cl in hydrogen chloride, Cl 431.1